Reaction energies (computed, isolated molecules, 298.15 K, from a machine-learned potential, ±0.6 kcal/mol)

{"reaction": "NCCNC(=O)NCF + C ⇌ CCN + CNC(=O)NCF", "reaction_enthalpy_kcal_per_mol": 6.4, "gibbs_energy_of_reaction_kcal_per_mol": 4.0}